Computed conformers (gas phase, atoms numbered as in the SMILES, hydrogens last, machine-learned potential, ±0.004 eV)

**O[C@@H](N1CSc2nncnc21)[C@]12CCC[C@H]1OCC2**

conformer: shape | relative energy (eV)
1: H20-O1-C2-N3 72°; O1-C2-N3-C4 73°; O1-C2-C12-C13 61° | 0.000
2: H20-O1-C2-N3 74°; O1-C2-N3-C4 69°; O1-C2-C12-C13 66° | 0.004
3: H20-O1-C2-N3 72°; O1-C2-N3-C4 81°; O1-C2-C12-C13 -177° | 0.030
4: H20-O1-C2-N3 68°; O1-C2-N3-C4 59°; O1-C2-C12-C13 63° | 0.036

**O=C[C@@H](C[C@@H]1CO1)[N+](=O)[O-]**

1: O1-C2-C3-C4 25°; C2-C3-C4-C5 -169°; C3-C4-C5-C6 133°; C2-C3-N8-O9 -113° | 0.000
2: O1-C2-C3-C4 62°; C2-C3-C4-C5 -177°; C3-C4-C5-C6 -93°; C2-C3-N8-O9 -56° | 0.036
3: O1-C2-C3-C4 37°; C2-C3-C4-C5 65°; C3-C4-C5-C6 -94°; C2-C3-N8-O9 -34° | 0.075
4: O1-C2-C3-C4 117°; C2-C3-C4-C5 -60°; C3-C4-C5-C6 144°; C2-C3-N8-O9 -56° | 0.087
5: O1-C2-C3-C4 21°; C2-C3-C4-C5 -76°; C3-C4-C5-C6 -87°; C2-C3-N8-O9 146° | 0.102

**O=C[C@@H](C[C@H]1CO1)[N+](=O)[O-]**

1: O1-C2-C3-C4 11°; C2-C3-C4-C5 -75°; C3-C4-C5-C6 -133°; C2-C3-N8-O9 -111° | 0.000
2: O1-C2-C3-C4 24°; C2-C3-C4-C5 65°; C3-C4-C5-C6 91°; C2-C3-N8-O9 156° | 0.032
3: O1-C2-C3-C4 84°; C2-C3-C4-C5 61°; C3-C4-C5-C6 -134°; C2-C3-N8-O9 -39° | 0.043
4: O1-C2-C3-C4 79°; C2-C3-C4-C5 -73°; C3-C4-C5-C6 -139°; C2-C3-N8-O9 121° | 0.048
5: O1-C2-C3-C4 90°; C2-C3-C4-C5 -69°; C3-C4-C5-C6 96°; C2-C3-N8-O9 123° | 0.076